**Computed conformers of NC(=O)COC(=O)[C@@H](O)S (gas phase, atoms numbered as in the SMILES, hydrogens last, ±0.1 kcal/mol)**

conformer: shape | energy above the lowest (kcal/mol)
1: H11-N1-C2-O3 177°; N1-C2-C4-O5 -1°; C2-C4-O5-C6 -93°; C4-O5-C6-O7 -6°; O5-C6-C8-O9 156°; hydrogen bond O9-H···O7 2.16 Å | 0.00
2: H11-N1-C2-O3 -176°; N1-C2-C4-O5 -4°; C2-C4-O5-C6 -84°; C4-O5-C6-O7 -4°; O5-C6-C8-O9 171°; hydrogen bond O9-H···O7 2.07 Å | 1.44
3: H11-N1-C2-O3 8°; N1-C2-C4-O5 170°; C2-C4-O5-C6 -69°; C4-O5-C6-O7 -9°; O5-C6-C8-O9 158° | 2.42
4: H11-N1-C2-O3 -176°; N1-C2-C4-O5 8°; C2-C4-O5-C6 92°; C4-O5-C6-O7 -5°; O5-C6-C8-O9 148°; hydrogen bond O9-H···O7 2.24 Å | 2.44